Computed conformers (isolated molecules, atoms numbered as in the SMILES, hydrogens last, ±0.1 kcal/mol)

**C=CC[C@@H](C#N)OC(C)=O**

{"conformer": "1", "shape": "C1-C2-C3-C4 116°; C2-C3-C4-C5 179°; C3-C4-O7-C8 103°; C4-O7-C8-C9 -177°", "energy_above_the_lowest_kcal_per_mol": 0.00}
{"conformer": "2", "shape": "C1-C2-C3-C4 112°; C2-C3-C4-C5 60°; C3-C4-O7-C8 86°; C4-O7-C8-C9 179°", "energy_above_the_lowest_kcal_per_mol": 0.12}
{"conformer": "3", "shape": "C1-C2-C3-C4 -111°; C2-C3-C4-C5 67°; C3-C4-O7-C8 86°; C4-O7-C8-C9 180°", "energy_above_the_lowest_kcal_per_mol": 0.33}
{"conformer": "4", "shape": "C1-C2-C3-C4 -117°; C2-C3-C4-C5 177°; C3-C4-O7-C8 162°; C4-O7-C8-C9 178°", "energy_above_the_lowest_kcal_per_mol": 0.37}
{"conformer": "5", "shape": "C1-C2-C3-C4 117°; C2-C3-C4-C5 174°; C3-C4-O7-C8 155°; C4-O7-C8-C9 180°", "energy_above_the_lowest_kcal_per_mol": 0.44}

**C=CC[C@@H](C)OC(C)=O**

{"conformer": "1", "shape": "C1-C2-C3-C4 -118°; C2-C3-C4-C5 68°; C3-C4-O6-C7 82°; C4-O6-C7-C8 -180°", "energy_above_the_lowest_kcal_per_mol": 0.00}
{"conformer": "2", "shape": "C1-C2-C3-C4 117°; C2-C3-C4-C5 -178°; C3-C4-O6-C7 98°; C4-O6-C7-C8 -176°", "energy_above_the_lowest_kcal_per_mol": 0.01}
{"conformer": "3", "shape": "C1-C2-C3-C4 -119°; C2-C3-C4-C5 177°; C3-C4-O6-C7 157°; C4-O6-C7-C8 179°", "energy_above_the_lowest_kcal_per_mol": 0.11}
{"conformer": "4", "shape": "C1-C2-C3-C4 121°; C2-C3-C4-C5 -58°; C3-C4-O6-C7 156°; C4-O6-C7-C8 180°", "energy_above_the_lowest_kcal_per_mol": 0.38}
{"conformer": "5", "shape": "C1-C2-C3-C4 109°; C2-C3-C4-C5 64°; C3-C4-O6-C7 82°; C4-O6-C7-C8 -180°", "energy_above_the_lowest_kcal_per_mol": 0.43}

**C=CC[C@@H](CC#CC)OC(C)=O**

{"conformer": "1", "shape": "C1-C2-C3-C4 -119°; C2-C3-C4-C5 177°; C3-C4-C5-C6 -65°; C3-C4-O9-C10 157°; C4-O9-C10-C11 -180°", "energy_above_the_lowest_kcal_per_mol": 0.00}
{"conformer": "2", "shape": "C1-C2-C3-C4 110°; C2-C3-C4-C5 58°; C3-C4-C5-C6 54°; C3-C4-O9-C10 158°; C4-O9-C10-C11 179°", "energy_above_the_lowest_kcal_per_mol": 0.22}
{"conformer": "3", "shape": "C1-C2-C3-C4 -119°; C2-C3-C4-C5 70°; C3-C4-C5-C6 -175°; C3-C4-O9-C10 85°; C4-O9-C10-C11 179°", "energy_above_the_lowest_kcal_per_mol": 0.23}
{"conformer": "4", "shape": "C1-C2-C3-C4 117°; C2-C3-C4-C5 173°; C3-C4-C5-C6 57°; C3-C4-O9-C10 156°; C4-O9-C10-C11 -180°", "energy_above_the_lowest_kcal_per_mol": 0.33}
{"conformer": "5", "shape": "C1-C2-C3-C4 -5°; C2-C3-C4-C5 171°; C3-C4-C5-C6 -65°; C3-C4-O9-C10 150°; C4-O9-C10-C11 -178°", "energy_above_the_lowest_kcal_per_mol": 0.50}

**C=CC[C@@H](CC#N)OC(C)=O**

{"conformer": "1", "shape": "C1-C2-C3-C4 -115°; C2-C3-C4-C5 62°; C3-C4-C5-C6 56°; C3-C4-O8-C9 160°; C4-O8-C9-C10 179°", "energy_above_the_lowest_kcal_per_mol": 0.00}
{"conformer": "2", "shape": "C1-C2-C3-C4 106°; C2-C3-C4-C5 58°; C3-C4-C5-C6 55°; C3-C4-O8-C9 160°; C4-O8-C9-C10 180°", "energy_above_the_lowest_kcal_per_mol": 0.85}
{"conformer": "3", "shape": "C1-C2-C3-C4 117°; C2-C3-C4-C5 173°; C3-C4-C5-C6 57°; C3-C4-O8-C9 158°; C4-O8-C9-C10 180°", "energy_above_the_lowest_kcal_per_mol": 0.85}
{"conformer": "4", "shape": "C1-C2-C3-C4 115°; C2-C3-C4-C5 -57°; C3-C4-C5-C6 -59°; C3-C4-O8-C9 83°; C4-O8-C9-C10 -180°", "energy_above_the_lowest_kcal_per_mol": 0.89}
{"conformer": "5", "shape": "C1-C2-C3-C4 120°; C2-C3-C4-C5 -57°; C3-C4-C5-C6 -177°; C3-C4-O8-C9 86°; C4-O8-C9-C10 177°", "energy_above_the_lowest_kcal_per_mol": 1.19}

**C=CC[C@@H](CC(C)=O)OC(C)=O**

{"conformer": "1", "shape": "C1-C2-C3-C4 118°; C2-C3-C4-C5 -54°; C3-C4-C5-C6 -65°; C4-C5-C6-C7 169°; C3-C4-O9-C10 158°", "energy_above_the_lowest_kcal_per_mol": 0.00}
{"conformer": "2", "shape": "C1-C2-C3-C4 -117°; C2-C3-C4-C5 70°; C3-C4-C5-C6 -172°; C4-C5-C6-C7 -165°; C3-C4-O9-C10 85°", "energy_above_the_lowest_kcal_per_mol": 0.10}
{"conformer": "3", "shape": "C1-C2-C3-C4 118°; C2-C3-C4-C5 -52°; C3-C4-C5-C6 -63°; C4-C5-C6-C7 166°; C3-C4-O9-C10 82°", "energy_above_the_lowest_kcal_per_mol": 0.47}
{"conformer": "4", "shape": "C1-C2-C3-C4 119°; C2-C3-C4-C5 174°; C3-C4-C5-C6 -74°; C4-C5-C6-C7 179°; C3-C4-O9-C10 157°", "energy_above_the_lowest_kcal_per_mol": 0.49}
{"conformer": "5", "shape": "C1-C2-C3-C4 121°; C2-C3-C4-C5 -57°; C3-C4-C5-C6 -172°; C4-C5-C6-C7 -168°; C3-C4-O9-C10 86°", "energy_above_the_lowest_kcal_per_mol": 0.56}

**C=CC[C@@H](CC(C)C)OC(C)=O**

{"conformer": "1", "shape": "C1-C2-C3-C4 118°; C2-C3-C4-C5 -180°; C3-C4-C5-C6 178°; C4-C5-C6-C7 58°; C3-C4-O9-C10 103°", "energy_above_the_lowest_kcal_per_mol": 0.00}
{"conformer": "2", "shape": "C1-C2-C3-C4 -120°; C2-C3-C4-C5 178°; C3-C4-C5-C6 -178°; C4-C5-C6-C7 -171°; C3-C4-O9-C10 131°", "energy_above_the_lowest_kcal_per_mol": 0.70}
{"conformer": "3", "shape": "C1-C2-C3-C4 122°; C2-C3-C4-C5 -58°; C3-C4-C5-C6 -179°; C4-C5-C6-C7 59°; C3-C4-O9-C10 84°", "energy_above_the_lowest_kcal_per_mol": 0.71}
{"conformer": "4", "shape": "C1-C2-C3-C4 -115°; C2-C3-C4-C5 -61°; C3-C4-C5-C6 -178°; C4-C5-C6-C7 59°; C3-C4-O9-C10 79°", "energy_above_the_lowest_kcal_per_mol": 1.05}
{"conformer": "5", "shape": "C1-C2-C3-C4 119°; C2-C3-C4-C5 177°; C3-C4-C5-C6 -64°; C4-C5-C6-C7 -57°; C3-C4-O9-C10 150°", "energy_above_the_lowest_kcal_per_mol": 1.22}